Computed bond dissociation enthalpy by substituent (gas phase, 298.15 K, ±1.8 kJ/mol)

substituent: molecule, product, bond dissociation enthalpy (kJ/mol)
- acetoxy: CSCOC(=O)C(O)OC(C)=O, CSC[O] + CC(=O)OC(O)[C]=O, 409.5
- ethyl: CCC(O)C(=O)OCSC, CCC(O)[C]=O + CSC[O], 412.1
- nitro: CSCOC(=O)C(O)[N+](=O)[O-], CSC[O] + O=[C]C(O)[N+](=O)[O-], 420.3
- carboxy: CSCOC(=O)C(O)C(=O)O, CSC[O] + O=[C]C(O)C(=O)O, 412.1
- methoxycarbonyl: COC(=O)C(O)C(=O)OCSC, COC(=O)C(O)[C]=O + CSC[O], 407.8
- hydroxymethyl: CSCOC(=O)C(O)CO, CSC[O] + O=[C]C(O)CO, 416.8
- chloro: CSCOC(=O)C(O)Cl, CSC[O] + O=[C]C(O)Cl, 415.9
- ethynyl: C#CC(O)C(=O)OCSC, C#CC(O)[C]=O + CSC[O], 411.9
- dimethylamino: CSCOC(=O)C(O)N(C)C, CSC[O] + CN(C)C(O)[C]=O, 408.9
- formyl: CSCOC(=O)C(O)C=O, CSC[O] + O=[C]C(O)C=O, 405.8
- isopropyl: CSCOC(=O)C(O)C(C)C, CSC[O] + CC(C)C(O)[C]=O, 411.5
- methylthio: CSCOC(=O)C(O)SC, CSC[O] + CSC(O)[C]=O, 411.0
- cyano: CSCOC(=O)C(O)C#N, CSC[O] + N#CC(O)[C]=O, 423.0
- carbamoyl: CSCOC(=O)C(O)C(N)=O, CSC[O] + NC(=O)C(O)[C]=O, 413.9
- phenyl: CSCOC(=O)C(O)c1ccccc1, CSC[O] + O=[C]C(O)c1ccccc1, 419.5
- benzyl: CSCOC(=O)C(O)Cc1ccccc1, CSC[O] + O=[C]C(O)Cc1ccccc1, 415.5
- amino: CSCOC(=O)C(N)O, CSC[O] + NC(O)[C]=O, 415.5
- cyclopropyl: CSCOC(=O)C(O)C1CC1, CSC[O] + O=[C]C(O)C1CC1, 412.5
- acetyl: CSCOC(=O)C(O)C(C)=O, CSC[O] + CC(=O)C(O)[C]=O, 407.3
- methoxy: COC(O)C(=O)OCSC, COC(O)[C]=O + CSC[O], 413.5

- hydroxy: OCCCB(O)O, [CH2]O + [CH2]CB(O)O, 366.8
- trifluoromethoxy: OB(O)CCCOC(F)(F)F, [CH2]CB(O)O + [CH2]OC(F)(F)F, 377.3
- H: CCCB(O)O, [CH3] + [CH2]CB(O)O, 364.9
- carbamoyl: NC(=O)CCCB(O)O, [CH2]C(N)=O + [CH2]CB(O)O, 371.6
- acetamido: CC(=O)NCCCB(O)O, [CH2]NC(C)=O + [CH2]CB(O)O, 362.6
- cyano: N#CCCCB(O)O, [CH2]C#N + [CH2]CB(O)O, 343.7
- formyl: O=CCCCB(O)O, [CH2]C=O + [CH2]CB(O)O, 346.1

- fluoro: CSCC(N)CF, CSC[C](N)CF + [H], 369.2
- carboxy: CSCC(N)CC(=O)O, CSC[C](N)CC(=O)O + [H], 377.7
- H: CSCC(C)N, CSC[C](C)N + [H], 375.8
- ethynyl: C#CCC(N)CSC, C#CC[C](N)CSC + [H], 377.2
- acetamido: CSCC(N)CNC(C)=O, CSC[C](N)CNC(C)=O + [H], 366.8
- ethyl: CCCC(N)CSC, CCC[C](N)CSC + [H], 376.7
- nitro: CSCC(N)C[N+](=O)[O-], CSC[C](N)C[N+](=O)[O-] + [H], 369.3
- carbamoyl: CSCC(N)CC(N)=O, CSC[C](N)CC(N)=O + [H], 378.3
- methylsulfonyl: CSCC(N)CS(C)(=O)=O, CSC[C](N)CS(C)(=O)=O + [H], 372.3
- chloro: CSCC(N)CCl, CSC[C](N)CCl + [H], 362.0
- methoxycarbonyl: COC(=O)CC(N)CSC, COC(=O)C[C](N)CSC + [H], 376.6
- formyl: CSCC(N)CC=O, CSC[C](N)CC=O + [H], 375.8
- benzyl: CSCC(N)CCc1ccccc1, CSC[C](N)CCc1ccccc1 + [H], 370.4
- methoxy: COCC(N)CSC, COC[C](N)CSC + [H], 381.9
- hydroxy: CSCC(N)CO, CSC[C](N)CO + [H], 377.6
- hydroxymethyl: CSCC(N)CCO, CSC[C](N)CCO + [H], 384.1
- dimethylamino: CSCC(N)CN(C)C, CSC[C](N)CN(C)C + [H], 370.4
- cyano: CSCC(N)CC#N, CSC[C](N)CC#N + [H], 378.0
- tert-butyl: CSCC(N)CC(C)(C)C, CSC[C](N)CC(C)(C)C + [H], 367.5
- aminomethyl: CSCC(N)CCN, CSC[C](N)CCN + [H], 369.7